## Calculated effects of one substituent (isolated molecules, 298.15 K, ±2 kJ/mol)

### Bond dissociation enthalpy

substituent,molecule,product,bond dissociation enthalpy (kJ/mol)
methylsulfonyl,CS(=O)(=O)C(N)CC(F)(F)F,CS(=O)(=O)C([NH])CC(F)(F)F + [H],431.2
fluoromethyl,NC(CF)CC(F)(F)F,[NH]C(CF)CC(F)(F)F + [H],425.7
methyl,CC(N)CC(F)(F)F,CC([NH])CC(F)(F)F + [H],425.3
cyano,N#CC(N)CC(F)(F)F,N#CC([NH])CC(F)(F)F + [H],430.3
dimethylphosphino,CP(C)C(N)CC(F)(F)F,CP(C)C([NH])CC(F)(F)F + [H],408.4
ethyl,CCC(N)CC(F)(F)F,CCC([NH])CC(F)(F)F + [H],426.6
H,NCCC(F)(F)F,[NH]CCC(F)(F)F + [H],417.6

substituent,molecule,product,bond dissociation enthalpy (kJ/mol)
cyclobutyl,NC(Oc1ccccc1)C(=O)NCC1CCC1,[NH]C(=O)C(N)Oc1ccccc1 + [CH2]C1CCC1,415.1
carbamoyl,NC(=O)CNC(=O)C(N)Oc1ccccc1,[CH2]C(N)=O + [NH]C(=O)C(N)Oc1ccccc1,401.6
H,CNC(=O)C(N)Oc1ccccc1,[CH3] + [NH]C(=O)C(N)Oc1ccccc1,405.7
methyl,CCNC(=O)C(N)Oc1ccccc1,[CH2]C + [NH]C(=O)C(N)Oc1ccccc1,409.5
isopropenyl,C=C(C)CNC(=O)C(N)Oc1ccccc1,[CH2]C(=C)C + [NH]C(=O)C(N)Oc1ccccc1,357.1
acetamido,CC(=O)NCNC(=O)C(N)Oc1ccccc1,[CH2]NC(C)=O + [NH]C(=O)C(N)Oc1ccccc1,399.6

### Deprotonation enthalpy

substituent,molecule,product,deprotonation enthalpy (kJ/mol)
ethyl,CCNC(=S)NCF,CC[N-]C(=S)NCF,1426.5
H,NC(=S)NCF,[NH-]C(=S)NCF,1425.0
formyl,O=CNC(=S)NCF,O=C[N-]C(=S)NCF,1392.4
4-cyanophenyl,N#Cc1ccc(NC(=S)NCF)cc1,N#Cc1ccc([N-]C(=S)NCF)cc1,1345.2
dimethylamino,CN(C)NC(=S)NCF,CN(C)[N-]C(=S)NCF,1434.7
vinyl,C=CNC(=S)NCF,C=C[N-]C(=S)NCF,1397.5
propargyl,C#CCNC(=S)NCF,C#CC[N-]C(=S)NCF,1405.2